**Electron affinities of radicals, calculated (gas phase, 298.15 K, from a machine-learned potential, ±0.5 kcal/mol)**

| radical | anion | electron affinity (kcal/mol) |
| --- | --- | --- |
| [O]C(=O)C=Cc1ccco1 | O=C([O-])C=Cc1ccco1 | 80.9 |
| [O]C(=O)C=COc1ccccc1 | O=C([O-])C=COc1ccccc1 | 81.7 |
| [O]C(=O)C=CF | O=C([O-])C=CF | 85.0 |